Reaction thermochemistry, calculated (gas phase, 298.15 K, machine-learned potential, ±0.6 kcal/mol)

reaction: type | ΔH (kcal/mol) | ΔG (kcal/mol)
O=[N+]([O-])c1cc(CO[SiH3])ccn1 + O -> [SiH3]OCc1ccncc1 + O[N+](=O)[O-]: reverse of the nitration of the aromatic ring with nitric acid | 29.0 | 27.6
CO[SiH3] + Cc1ccncc1 -> [SiH3]OCc1ccncc1 + C: reverse of the exchange of groups with methane | -3.9 | -1.2
[SiH3]OC(Cl)c1ccncc1 + Cl -> [SiH3]OCc1ccncc1 + ClCl: reverse of the chlorination of a saturated carbon | 31.8 | 30.8
[SiH3]OCc1ccnc(Cl)c1 + Cl -> [SiH3]OCc1ccncc1 + ClCl: reverse of the chlorination of the aromatic ring | 30.9 | 30.4
O=[N+]([O-])c1cnccc1CO[SiH3] + O -> [SiH3]OCc1ccncc1 + O[N+](=O)[O-]: reverse of the nitration of the aromatic ring with nitric acid | 27.6 | 25.6
[SiH3]OCc1ccncc1Cl + Cl -> [SiH3]OCc1ccncc1 + ClCl: reverse of the chlorination of the aromatic ring | 29.6 | 28.8